# Calculated tautomeric equilibria (isolated molecules, 298.15 K, machine-learned potential, ±1.5 kJ/mol)

tautomer A	tautomer B	ΔH (A to B) (kJ/mol)	ΔG (A to B) (kJ/mol)	B at equilibrium (%)
NC(C=[N+]([O-])O)CO	NC(CO)C[N+](=O)[O-]	-54	-54	>99
C=NC(O)C=N	C=NC(=O)CN	-38	-42	>99
C=NC(O)=CN	C=NC(=O)CN	-33	-35	>99
CC#CCC(O)=C(O)O	CC#CCC(=O)C(O)O	-40	-38	>99
CC#CCC(O)C(=O)O	CC#CCC(=O)C(O)O	63	62	<1
CC#CC=C(O)C(O)O	CC#CCC(=O)C(O)O	-18	-19	>99
C=C(O)N(C)CCC	CCCN(C)C(C)=O	-100	-101	>99
COC(NF)=C(O)O	COC(NF)C(=O)O	-68	-69	>99
C=C(O)CSCC#N	CC(=O)CSCC#N	-43	-45	>99
CC(O)=CSCC#N	CC(=O)CSCC#N	-24	-25	>99
CC(O)=NCC(=O)OO	CC(=O)NCC(=O)OO	-53	-60	>99
CC(=O)NC=C(O)OO	CC(=O)NCC(=O)OO	-81	-85	>99
C=C(O)NCC(=O)OO	CC(=O)NCC(=O)OO	-102	-107	>99
CC(O)=NC=C(O)OO	CC(=O)NCC(=O)OO	-131	-132	>99
C=C(O)OC(O)CC=O	CC(=O)OC(O)CC=O	-112	-116	>99
CC(=O)OC(O)C=CO	CC(=O)OC(O)CC=O	-26	-29	>99
C=C(O)OC(O)C=CO	CC(=O)OC(O)CC=O	-143	-147	>99
C=C(O)CC=CN	CC(=O)CC=CN	-57	-58	>99
C=C(O)CCC=N	CC(=O)CC=CN	-39	-42	>99
CC(O)=CCC=N	CC(=O)CC=CN	-32	-34	>99
CC(O)=CC=CN	CC(=O)CC=CN	-24	-28	>99
CC(O)=CNC(=N)S	CC(=O)CNC(N)=S	-78	-83	>99
CC(=O)CN=C(N)S	CC(=O)CNC(N)=S	-54	-58	>99
CC(O)=CNC(N)=S	CC(=O)CNC(N)=S	-43	-44	>99
C=C(O)CNC(=N)S	CC(=O)CNC(N)=S	-88	-94	>99
N=CCCC(F)F	NC=CCC(F)F	6	6	7
COCN=C(O)CS	COCNC(=O)CS	-56	-57	>99
COCNC(O)=CS	COCNC(=O)CS	-82	-82	>99
COCNC(O)C=S	COCNC(=O)CS	-123	-123	>99